Computed torsional profiles of O=C1C=CC=C[C@@H]1C(F)F (isolated molecules, the rest relaxed at each angle, atoms numbered as in the SMILES, hydrogens last, ±0.1 kcal/mol)

C6-C7-C8-F9 angle (degrees): torsional energy (kcal/mol)
-150: 6.3
-120: 7.3
-90: 2.9
-60: 0.0
-30: 1.6
0: 3.4
30: 2.6
60: 2.6
90: 4.8
120: 6.8
150: 4.6
180: 3.7